**Calculated enthalpies of isomers (gas phase, 298.15 K)**

C5H12N2O3 (±0.02 eV)

isomer	enthalpy above the lowest of these (eV)
COCNC(=O)[C@H](N)OC	0.857
COCOC(=O)[C@H](N)CN	0.734
NCCOCOCC(N)=O	0.701
CN(C)COC(=O)[C@H](N)O	0.526
CO[C@H](N)C(=O)NCCO	0.486
CC(=O)NCOCOCN	0.482
COCNC(=O)[C@H](N)CO	0.475
CN(C)COC(=O)OCN	0.403
N[C@H](CO)C(=O)NCCO	0.169
NCCNC(=O)OCCO	0.051
N[C@H](CCO)C(=O)NCO	0.040
NCCOC(=O)NCCO	0.000

C5H9FO4 (±0.009 eV)

isomer	enthalpy above the lowest of these (eV)
O=C(O)CC[C@H](O)[C@@H](O)F	0.010
O=C(O)CC[C@H](O)[C@H](O)F	0.000

C5H6O3 (±0.008 eV)

isomer	enthalpy above the lowest of these (eV)
CC(=O)/C=C(/O)C=O	0.206
CC(=O)/C=C(\O)C=O	0.000

C10H8F6O2 (±0.03 eV)

isomer	enthalpy above the lowest of these (eV)
FC(F)(F)OCOCc1ccc(C(F)(F)F)cc1	0.740
OC(O)(Cc1ccc(C(F)(F)F)cc1)C(F)(F)F	0.000

C10H13NO2 (±0.02 eV)

isomer	enthalpy above the lowest of these (eV)
COc1ccc(N2CCCO2)cc1	1.847
CC[C@H](C)c1ccc([N+](=O)[O-])cc1	1.797
COC/C=C/[C@H](O)c1ccncc1	0.909
C=Cc1cc(OC)ncc1OCC	0.608
NCC/C(O)=C/Oc1ccccc1	0.335
C=CCCNC(=O)Cc1ccco1	0.183
CO/C(Cc1ccccc1)=N/CO	0.072
C#C[C@H]1C(=O)NC(=O)[C@@H]1C(C)(C)C	0.000

C6H14N2O2S2 (±0.01 eV)

isomer	enthalpy above the lowest of these (eV)
NC[C@H]1CCS[C@@H](S(N)(=O)=O)C1	0.032
NC[C@H]1CCS[C@H](S(N)(=O)=O)C1	0.000

C10H18O2Si (±0.01 eV)

isomer	enthalpy above the lowest of these (eV)
CC(=O)O/C=C/[C@H]1C[C@H]1[Si](C)(C)C	0.089
CC(=O)O/C=C\[C@H]1C[C@H]1[Si](C)(C)C	0.070
CC(=O)O/C=C/[C@H]1C[C@@H]1[Si](C)(C)C	0.064
CC(=O)O/C=C\[C@H]1C[C@@H]1[Si](C)(C)C	0.000

C10H14N2Si (±0.02 eV)

isomer	enthalpy above the lowest of these (eV)
Cc1ccc([C@](N)(C#N)C[SiH3])cc1	0.012
N#C[C@](N)(C[SiH3])Cc1ccccc1	0.000